## Effects of one substituent (computed, isolated molecules, 298.15 K, machine-learned potential, ±0.6 kcal/mol)

### Bond dissociation enthalpy

substituent: molecule | product | bond dissociation enthalpy (kcal/mol)
formyl: CC(=O)c1cccc(C(=O)CC=O)c1 | CC(=O)c1[c]c(C(=O)CC=O)ccc1 + [H] | 111.5
methylsulfonyl: CC(=O)c1cccc(C(=O)CS(C)(=O)=O)c1 | CC(=O)c1[c]c(C(=O)CS(C)(=O)=O)ccc1 + [H] | 111.3
acetamido: CC(=O)NCC(=O)c1cccc(C(C)=O)c1 | CC(=O)NCC(=O)c1[c]c(C(C)=O)ccc1 + [H] | 113.9
carboxy: CC(=O)c1cccc(C(=O)CC(=O)O)c1 | CC(=O)c1[c]c(C(=O)CC(=O)O)ccc1 + [H] | 110.7
cyano: CC(=O)c1cccc(C(=O)CC#N)c1 | CC(=O)c1[c]c(C(=O)CC#N)ccc1 + [H] | 110.5
nitro: CC(=O)c1cccc(C(=O)C[N+](=O)[O-])c1 | CC(=O)c1[c]c(C(=O)C[N+](=O)[O-])ccc1 + [H] | 111.1
cyclopropyl: CC(=O)c1cccc(C(=O)CC2CC2)c1 | CC(=O)c1[c]c(C(=O)CC2CC2)ccc1 + [H] | 111.1
methoxycarbonyl: COC(=O)CC(=O)c1cccc(C(C)=O)c1 | COC(=O)CC(=O)c1[c]c(C(C)=O)ccc1 + [H] | 111.0
isopropyl: CC(=O)c1cccc(C(=O)CC(C)C)c1 | CC(=O)c1[c]c(C(=O)CC(C)C)ccc1 + [H] | 111.1
hydroxy: CC(=O)c1cccc(C(=O)CO)c1 | CC(=O)c1[c]c(C(=O)CO)ccc1 + [H] | 111.5
trifluoromethyl: CC(=O)c1cccc(C(=O)CC(F)(F)F)c1 | CC(=O)c1[c]c(C(=O)CC(F)(F)F)ccc1 + [H] | 111.4
fluoro: CC(=O)c1cccc(C(=O)CF)c1 | CC(=O)c1[c]c(C(=O)CF)ccc1 + [H] | 111.4
methoxy: COCC(=O)c1cccc(C(C)=O)c1 | COCC(=O)c1[c]c(C(C)=O)ccc1 + [H] | 111.4
dimethylamino: CC(=O)c1cccc(C(=O)CN(C)C)c1 | CC(=O)c1[c]c(C(=O)CN(C)C)ccc1 + [H] | 110.2
vinyl: C=CCC(=O)c1cccc(C(C)=O)c1 | C=CCC(=O)c1[c]c(C(C)=O)ccc1 + [H] | 110.9
acetyl: CC(=O)CC(=O)c1cccc(C(C)=O)c1 | CC(=O)CC(=O)c1[c]c(C(C)=O)ccc1 + [H] | 111.7
tert-butyl: CC(=O)c1cccc(C(=O)CC(C)(C)C)c1 | CC(=O)c1[c]c(C(=O)CC(C)(C)C)ccc1 + [H] | 110.7
amino: CC(=O)c1cccc(C(=O)CN)c1 | CC(=O)c1[c]c(C(=O)CN)ccc1 + [H] | 111.8
phenyl: CC(=O)c1cccc(C(=O)Cc2ccccc2)c1 | CC(=O)c1[c]c(C(=O)Cc2ccccc2)ccc1 + [H] | 110.5
carbamoyl: CC(=O)c1cccc(C(=O)CC(N)=O)c1 | CC(=O)c1[c]c(C(=O)CC(N)=O)ccc1 + [H] | 112.0
acetoxy: CC(=O)OCC(=O)c1cccc(C(C)=O)c1 | CC(=O)OCC(=O)c1[c]c(C(C)=O)ccc1 + [H] | 111.2
chloro: CC(=O)c1cccc(C(=O)CCl)c1 | CC(=O)c1[c]c(C(=O)CCl)ccc1 + [H] | 111.0
methylthio: CSCC(=O)c1cccc(C(C)=O)c1 | CSCC(=O)c1[c]c(C(C)=O)ccc1 + [H] | 110.6
ethyl: CCCC(=O)c1cccc(C(C)=O)c1 | CCCC(=O)c1[c]c(C(C)=O)ccc1 + [H] | 111.3
ethynyl: C#CCC(=O)c1cccc(C(C)=O)c1 | C#CCC(=O)c1[c]c(C(C)=O)ccc1 + [H] | 111.1
mercapto: CC(=O)c1cccc(C(=O)CS)c1 | CC(=O)c1[c]c(C(=O)CS)ccc1 + [H] | 110.6
aminomethyl: CC(=O)c1cccc(C(=O)CCN)c1 | CC(=O)c1[c]c(C(=O)CCN)ccc1 + [H] | 113.9
methyl: CCC(=O)c1cccc(C(C)=O)c1 | CCC(=O)c1[c]c(C(C)=O)ccc1 + [H] | 111.2
H: CC(=O)c1cccc(C(C)=O)c1 | CC(=O)c1[c]c(C(C)=O)ccc1 + [H] | 111.4
bromo: CC(=O)c1cccc(C(=O)CBr)c1 | CC(=O)c1[c]c(C(=O)CBr)ccc1 + [H] | 111.0
hydroxymethyl: CC(=O)c1cccc(C(=O)CCO)c1 | CC(=O)c1[c]c(C(=O)CCO)ccc1 + [H] | 111.4

substituent: molecule | product | bond dissociation enthalpy (kcal/mol)
nitro: NC(=O)c1c[nH]c2cc([N+](=O)[O-])ccc12 | NC(=O)c1c[nH]c2cc([N+](=O)[O-])[c]cc12 + [H] | 115.6
ethynyl: C#Cc1ccc2c(C(N)=O)c[nH]c2c1 | C#Cc1[c]cc2c(C(N)=O)c[nH]c2c1 + [H] | 114.3
dimethylamino: CN(C)c1ccc2c(C(N)=O)c[nH]c2c1 | CN(C)c1[c]cc2c(C(N)=O)c[nH]c2c1 + [H] | 111.4
fluoro: NC(=O)c1c[nH]c2cc(F)ccc12 | NC(=O)c1c[nH]c2cc(F)[c]cc12 + [H] | 115.3
bromo: NC(=O)c1c[nH]c2cc(Br)ccc12 | NC(=O)c1c[nH]c2cc(Br)[c]cc12 + [H] | 114.3
ethyl: CCc1ccc2c(C(N)=O)c[nH]c2c1 | CCc1[c]cc2c(C(N)=O)c[nH]c2c1 + [H] | 112.9
acetyl: CC(=O)c1ccc2c(C(N)=O)c[nH]c2c1 | CC(=O)c1[c]cc2c(C(N)=O)c[nH]c2c1 + [H] | 112.3
chloro: NC(=O)c1c[nH]c2cc(Cl)ccc12 | NC(=O)c1c[nH]c2cc(Cl)[c]cc12 + [H] | 114.7
formyl: NC(=O)c1c[nH]c2cc(C=O)ccc12 | NC(=O)c1c[nH]c2cc(C=O)[c]cc12 + [H] | 113.7
aminomethyl: NCc1ccc2c(C(N)=O)c[nH]c2c1 | NCc1[c]cc2c(C(N)=O)c[nH]c2c1 + [H] | 112.9
mercapto: NC(=O)c1c[nH]c2cc(S)ccc12 | NC(=O)c1c[nH]c2cc(S)[c]cc12 + [H] | 113.2
amino: NC(=O)c1c[nH]c2cc(N)ccc12 | NC(=O)c1c[nH]c2cc(N)[c]cc12 + [H] | 113.6
phenyl: NC(=O)c1c[nH]c2cc(-c3ccccc3)ccc12 | NC(=O)c1c[nH]c2cc(-c3ccccc3)[c]cc12 + [H] | 112.9
carbamoyl: NC(=O)c1ccc2c(C(N)=O)c[nH]c2c1 | NC(=O)c1[c]cc2c(C(N)=O)c[nH]c2c1 + [H] | 110.9
carboxy: NC(=O)c1c[nH]c2cc(C(=O)O)ccc12 | NC(=O)c1c[nH]c2cc(C(=O)O)[c]cc12 + [H] | 114.2
acetoxy: CC(=O)Oc1ccc2c(C(N)=O)c[nH]c2c1 | CC(=O)Oc1[c]cc2c(C(N)=O)c[nH]c2c1 + [H] | 114.4
methyl: Cc1ccc2c(C(N)=O)c[nH]c2c1 | Cc1[c]cc2c(C(N)=O)c[nH]c2c1 + [H] | 112.9
tert-butyl: CC(C)(C)c1ccc2c(C(N)=O)c[nH]c2c1 | CC(C)(C)c1[c]cc2c(C(N)=O)c[nH]c2c1 + [H] | 111.7
hydroxymethyl: NC(=O)c1c[nH]c2cc(CO)ccc12 | NC(=O)c1c[nH]c2cc(CO)[c]cc12 + [H] | 113.0
isopropyl: CC(C)c1ccc2c(C(N)=O)c[nH]c2c1 | CC(C)c1[c]cc2c(C(N)=O)c[nH]c2c1 + [H] | 112.4
methylthio: CSc1ccc2c(C(N)=O)c[nH]c2c1 | CSc1[c]cc2c(C(N)=O)c[nH]c2c1 + [H] | 112.4
acetamido: CC(=O)Nc1ccc2c(C(N)=O)c[nH]c2c1 | CC(=O)Nc1[c]cc2c(C(N)=O)c[nH]c2c1 + [H] | 113.1
methylsulfonyl: CS(=O)(=O)c1ccc2c(C(N)=O)c[nH]c2c1 | CS(=O)(=O)c1[c]cc2c(C(N)=O)c[nH]c2c1 + [H] | 114.4
methoxy: COc1ccc2c(C(N)=O)c[nH]c2c1 | COc1[c]cc2c(C(N)=O)c[nH]c2c1 + [H] | 113.2
trifluoromethyl: NC(=O)c1c[nH]c2cc(C(F)(F)F)ccc12 | NC(=O)c1c[nH]c2cc(C(F)(F)F)[c]cc12 + [H] | 114.4
hydroxy: NC(=O)c1c[nH]c2cc(O)ccc12 | NC(=O)c1c[nH]c2cc(O)[c]cc12 + [H] | 113.3
cyclopropyl: NC(=O)c1c[nH]c2cc(C3CC3)ccc12 | NC(=O)c1c[nH]c2cc(C3CC3)[c]cc12 + [H] | 112.1
methoxycarbonyl: COC(=O)c1ccc2c(C(N)=O)c[nH]c2c1 | COC(=O)c1[c]cc2c(C(N)=O)c[nH]c2c1 + [H] | 114.0
vinyl: C=Cc1ccc2c(C(N)=O)c[nH]c2c1 | C=Cc1[c]cc2c(C(N)=O)c[nH]c2c1 + [H] | 113.3
H: NC(=O)c1c[nH]c2ccccc12 | NC(=O)c1c[nH]c2cc[c]cc12 + [H] | 113.1
cyano: N#Cc1ccc2c(C(N)=O)c[nH]c2c1 | N#Cc1[c]cc2c(C(N)=O)c[nH]c2c1 + [H] | 114.7

### Proton affinity

substituent: molecule | product | proton affinity (kcal/mol)
bromo: COC(=O)C1CN(Br)CCO1 | COC(=O)C1CN(Br)CC[OH+]1 | 196.5
H: COC(=O)C1CNCCO1 | COC(=O)C1CNCC[OH+]1 | 203.3
nitro: COC(=O)C1CN([N+](=O)[O-])CCO1 | COC(=O)C1CN([N+](=O)[O-])CC[OH+]1 | 190.5
methylsulfonyl: COC(=O)C1CN(S(C)(=O)=O)CCO1 | COC(=O)C1CN(S(C)(=O)=O)CC[OH+]1 | 198.0
methoxycarbonyl: COC(=O)C1CN(C(=O)OC)CCO1 | COC(=O)C1CN(C(=O)OC)CC[OH+]1 | 199.6
dimethylamino: COC(=O)C1CN(N(C)C)CCO1 | COC(=O)C1CN(N(C)C)CC[OH+]1 | 203.8
hydroxymethyl: COC(=O)C1CN(CO)CCO1 | COC(=O)C1CN(CO)CC[OH+]1 | 203.2
hydroxy: COC(=O)C1CN(O)CCO1 | COC(=O)C1CN(O)CC[OH+]1 | 201.4
fluoro: COC(=O)C1CN(F)CCO1 | COC(=O)C1CN(F)CC[OH+]1 | 195.6
acetyl: COC(=O)C1CN(C(C)=O)CCO1 | COC(=O)C1CN(C(C)=O)CC[OH+]1 | 200.8
methyl: COC(=O)C1CN(C)CCO1 | COC(=O)C1CN(C)CC[OH+]1 | 202.5
ethyl: CCN1CCOC(C(=O)OC)C1 | CCN1CC[OH+]C(C(=O)OC)C1 | 201.0
carboxy: COC(=O)C1CN(C(=O)O)CCO1 | COC(=O)C1CN(C(=O)O)CC[OH+]1 | 199.0
tert-butyl: COC(=O)C1CN(C(C)(C)C)CCO1 | COC(=O)C1CN(C(C)(C)C)CC[OH+]1 | 204.6
formyl: COC(=O)C1CN(C=O)CCO1 | COC(=O)C1CN(C=O)CC[OH+]1 | 196.6
aminomethyl: COC(=O)C1CN(CN)CCO1 | COC(=O)C1CN(CN)CC[OH+]1 | 204.8
amino: COC(=O)C1CN(N)CCO1 | COC(=O)C1CN(N)CC[OH+]1 | 200.6
vinyl: C=CN1CCOC(C(=O)OC)C1 | C=CN1CC[OH+]C(C(=O)OC)C1 | 200.0
benzyl: COC(=O)C1CN(Cc2ccccc2)CCO1 | COC(=O)C1CN(Cc2ccccc2)CC[OH+]1 | 203.4
cyano: COC(=O)C1CN(C#N)CCO1 | COC(=O)C1CN(C#N)CC[OH+]1 | 189.8
trifluoromethyl: COC(=O)C1CN(C(F)(F)F)CCO1 | COC(=O)C1CN(C(F)(F)F)CC[OH+]1 | 194.4
chloro: COC(=O)C1CN(Cl)CCO1 | COC(=O)C1CN(Cl)CC[OH+]1 | 195.6
isopropyl: COC(=O)C1CN(C(C)C)CCO1 | COC(=O)C1CN(C(C)C)CC[OH+]1 | 204.6
ethynyl: C#CN1CCOC(C(=O)OC)C1 | C#CN1CC[OH+]C(C(=O)OC)C1 | 198.3
mercapto: COC(=O)C1CN(S)CCO1 | COC(=O)C1CN(S)CC[OH+]1 | 198.4
methoxy: COC(=O)C1CN(OC)CCO1 | COC(=O)C1CN(OC)CC[OH+]1 | 201.3
phenyl: COC(=O)C1CN(c2ccccc2)CCO1 | COC(=O)C1CN(c2ccccc2)CC[OH+]1 | 201.7
methylthio: COC(=O)C1CN(SC)CCO1 | COC(=O)C1CN(SC)CC[OH+]1 | 201.1
acetoxy: COC(=O)C1CN(OC(C)=O)CCO1 | COC(=O)C1CN(OC(C)=O)CC[OH+]1 | 198.6
cyclopropyl: COC(=O)C1CN(C2CC2)CCO1 | COC(=O)C1CN(C2CC2)CC[OH+]1 | 203.6